# Computed heats of reaction (isolated molecules, 298.15 K, ±0.7 kcal/mol)

| reaction | type | reaction enthalpy (kcal/mol) |
| --- | --- | --- |
| CC(C)c1cncc(C(=O)O)c1Cl + Cl -> CC(C)c1cncc(C(=O)O)c1 + ClCl | reverse of the chlorination of the aromatic ring | 23.5 |
| C[Si](C)(CCl)C(O)C=CCO + Cl -> C[Si](C)(C)C(O)C=CCO + ClCl | reverse of the chlorination of a saturated carbon | 26.2 |